## Computed bond lengths and angles (gas phase, atoms numbered as in the SMILES, hydrogens last)

### CC#C[C@H]1C[N@@]1Oc1ccccc1

bond	length (Å)
C1-C2	1.458
C2#C3	1.206
C3-C4	1.434
C4-C5	1.484
C5-N6	1.461
N6-O7	1.429
O7-C8	1.370
C8:C9	1.388
C9:C10	1.394
C10:C11	1.388
C11:C12	1.393
C12:C13	1.386
N6-C4	1.509
C13:C8	1.394
C1-H14	1.088
C1-H15	1.089
C1-H16	1.088
C4-H17	1.081
C5-H18	1.079
C5-H19	1.079
C9-H20	1.078
C10-H21	1.081
C11-H22	1.080
C12-H23	1.081
C13-H24	1.081

angle	value (degrees)
C1-C2-C3	178.6
C2-C3-C4	177.3
C3-C4-C5	121.0
C3-C4-N6	119.2
C5-C4-N6	58.4
C4-C5-N6	61.6
C5-N6-O7	106.1
C5-N6-C4	59.9
O7-N6-C4	109.7
N6-O7-C8	112.3
O7-C8-C9	124.3
O7-C8-C13	114.8
C9-C8-C13	120.9
C8-C9-C10	118.8

### CC#C[C@H]1C[N@@]1S(C)(=O)=O

bond	length (Å)
C1-C2	1.457
C2#C3	1.205
C3-C4	1.440
C4-C5	1.486
C5-N6	1.467
N6-S7	1.672
S7-C8	1.759
S7=O9	1.426
S7=O10	1.432
N6-C4	1.484
C1-H11	1.088
C1-H12	1.088
C1-H13	1.088
C4-H14	1.081
C5-H15	1.080
C5-H16	1.081
C8-H17	1.085
C8-H18	1.087
C8-H19	1.086

angle	value (degrees)
C1-C2-C3	177.9
C2-C3-C4	178.9
C3-C4-C5	120.2
C3-C4-N6	121.4
C5-C4-N6	59.2
C4-C5-N6	60.3
C5-N6-S7	117.9
C5-N6-C4	60.5
S7-N6-C4	118.5
N6-S7-C8	98.6
N6-S7-O9	107.2
N6-S7-O10	111.5
C8-S7-O9	109.0
C8-S7-O10	108.0